Computed deprotonation enthalpies (isolated molecules, 298.15 K, ±0.4 kcal/mol)

[N-]=[N+]=NCCS

{"ion_formed": "[N-]=[N+]=NCC[S-]", "atom": "S", "deprotonation_enthalpy_kcal_per_mol": 344.7}

C=CCC(C)OO

{"ion_formed": "C=CCC(C)O[O-]", "atom": "O", "deprotonation_enthalpy_kcal_per_mol": 366.7}

CC#CC(C)OO

{"ion_formed": "CC#CC(C)O[O-]", "atom": "O", "deprotonation_enthalpy_kcal_per_mol": 368.5}

CC(=O)C(C)OO

{"ion_formed": "[CH2-]C(=O)C(C)OO", "atom": "C", "deprotonation_enthalpy_kcal_per_mol": 352.2}
{"ion_formed": "CC(=O)C(C)O[O-]", "atom": "O", "deprotonation_enthalpy_kcal_per_mol": 358.9}

CC(=O)CC(C)OO

{"ion_formed": "CC(=O)[CH-]C(C)OO", "atom": "C", "deprotonation_enthalpy_kcal_per_mol": 350.4}
{"ion_formed": "[CH2-]C(=O)CC(C)OO", "atom": "C", "deprotonation_enthalpy_kcal_per_mol": 351.4}
{"ion_formed": "CC(=O)CC(C)O[O-]", "atom": "O", "deprotonation_enthalpy_kcal_per_mol": 359.8}